Geometry and vibrations of C=C[C@@]1(OC(F)(F)F)CCSN1, C6H8F3NOS (computed, gas phase, Å, at the energy minimum)

20
C=C[C@@]1(OC(F)(F)F)CCSN1
O -0.0531 -1.3123 -0.1148
F 1.2310 -1.5639 1.7013
C 0.2078 -2.0407 0.9722
S 1.9561 0.7986 -1.6050
C -0.0666 0.1733 -0.0410
C -0.6041 1.5867 1.9482
H -1.2872 1.8859 2.7291
H -1.8870 0.1119 1.1736
N 1.2552 0.7226 0.0002
C -0.9328 0.6168 1.1006
H -1.5643 0.0133 -1.5868
C 0.4563 0.1805 -2.4047
H 0.3370 0.6943 -3.3547
C -0.6328 0.5445 -1.4062
H 0.5077 -0.8935 -2.5628
H 0.3451 2.0952 1.8688
H -0.8141 1.6181 -1.4105
F 0.5238 -3.2677 0.5849
H 1.8548 0.1757 0.6019
F -0.8329 -2.1393 1.8058

Harmonic vibrations (cm^-1): 40, 52, 87, 135, 159, 221, 233, 272, 337, 351, 405, 467, 506, 530, 548, 590, 630, 673, 699, 712, 726, 779, 843, 860, 918, 974, 980, 993, 1019, 1024, 1050, 1139, 1167, 1181, 1187, 1256, 1276, 1296, 1313, 1328, 1348, 1404, 1446, 1474, 1490, 1693, 3079, 3085, 3139, 3151, 3161, 3187, 3260, 3572
Zero-point energy: 90.7 kcal/mol
Entropy at 298.15 K (vibrations below 60 cm^-1 counted as 60): 442.8 J/(mol K)
Rotational constants (GHz): 1.206, 0.666, 0.555